Bond strengths (computed, isolated molecules, 298.15 K, machine-learned potential, ±2 kJ/mol)

NC(=O)c1ccncn1

bond: radicals formed | bond dissociation enthalpy (kJ/mol)
C-N: [NH2] + O=[C]c1ccncn1 | 444
C-C: N[C]=O + [c]1ccncn1 | 412
N-H: [NH]C(=O)c1ccncn1 + [H] | 490
C-H: NC(=O)c1[c]cncn1 + [H] | 488
C-H: NC(=O)c1c[c]ncn1 + [H] | 450
C-H: NC(=O)c1ccn[c]n1 + [H] | 457

CCc1ccc(C(=O)O)o1

C-C: [CH3] + [CH2]c1ccc(C(=O)O)o1 | 312
C-C: [CH2]C + O=C(O)c1cc[c]o1 | 471
C-C: CCc1cc[c]o1 + O=[C]O | 475
C-O: CCc1ccc([C]=O)o1 + [OH] | 453
C-H: [CH2]Cc1ccc(C(=O)O)o1 + [H] | 428
C-H: C[CH]c1ccc(C(=O)O)o1 + [H] | 350
C-H: CCc1[c]cc(C(=O)O)o1 + [H] | 503
C-H: CCc1c[c]c(C(=O)O)o1 + [H] | 504
O-H: CCc1ccc(C([O])=O)o1 + [H] | 460

O=[N+]([O-])c1cnc(CO)cn1

C-C: O=[N+]([O-])c1cn[c]cn1 + [CH2]O | 411
C-O: [CH2]c1cnc([N+](=O)[O-])cn1 + [OH] | 344
C-H: O=[N+]([O-])c1[c]nc(CO)cn1 + [H] | 460
C-H: O=[N+]([O-])c1cnc([CH]O)cn1 + [H] | 321
O-H: [O]Cc1cnc([N+](=O)[O-])cn1 + [H] | 444
C-H: O=[N+]([O-])c1cnc(CO)[c]n1 + [H] | 455
C-N: O=[N+][O-] + OCc1cn[c]cn1 | 272